Computed conformers (isolated molecules, atoms numbered as in the SMILES, hydrogens last, ±0.1 kcal/mol)

CC#C[C@H]1CC[C@@H]1C1CCC1

conformer	shape	energy above the lowest (kcal/mol)
1	C6-C7-C8-C9 -180°	0.00
2	C6-C7-C8-C9 -54°	0.14
3	C6-C7-C8-C9 -51°	0.25
4	C6-C7-C8-C9 -167°	0.70
5	C6-C7-C8-C9 -39°	1.04

OB(O)[C@H]1CCC[C@H]2OCCCC[C@@H]21

conformer	shape	energy above the lowest (kcal/mol)
1	H15-O1-B2-O3 1°; O1-B2-O3-H16 180°; O1-B2-C4-C5 100°; B2 on C4 equatorial; O9 on C8 equatorial; C13 on C14 equatorial	0.00
2	H15-O1-B2-O3 0°; O1-B2-O3-H16 -179°; O1-B2-C4-C5 -73°; B2 on C4 equatorial; O9 on C8 equatorial; C13 on C14 equatorial	0.13
3	H15-O1-B2-O3 179°; O1-B2-O3-H16 1°; O1-B2-C4-C5 -88°; B2 on C4 equatorial; O9 on C8 equatorial; C13 on C14 equatorial	1.09
4	H15-O1-B2-O3 179°; O1-B2-O3-H16 -180°; O1-B2-C4-C5 -82°; B2 on C4 equatorial; O9 on C8 equatorial; C13 on C14 equatorial	3.28

OB(O)[C@H]1CCC[C@@H]2OCCCC[C@H]21

conformer	shape	energy above the lowest (kcal/mol)
1	H15-O1-B2-O3 -1°; O1-B2-O3-H16 180°; O1-B2-C4-C5 18°; B2 on C4 axial; O9 on C8 equatorial; C13 on C14 equatorial	0.00
2	H15-O1-B2-O3 0°; O1-B2-O3-H16 180°; O1-B2-C4-C5 -126°; B2 on C4 axial; O9 on C8 equatorial; C13 on C14 equatorial	0.17
3	H15-O1-B2-O3 -2°; O1-B2-O3-H16 0°; O1-B2-C4-C5 170°; B2 on C4 axial; O9 on C8 equatorial; C13 on C14 equatorial	3.77
4	H15-O1-B2-O3 1°; O1-B2-O3-H16 -2°; O1-B2-C4-C5 -37°	7.79